Acidities (calculated, isolated molecules, 298.15 K, ±2 kJ/mol)

**CS(=O)(=O)C(N)C(=O)NCCc1ccccc1**

| ion formed | atom | deprotonation enthalpy (kJ/mol) |
| --- | --- | --- |
| CS(=O)(=O)C(N)C(=O)[N-]CCc1ccccc1 | N | 1428.9 |
| CS(=O)(=O)[C-](N)C(=O)NCCc1ccccc1 | C | 1446.4 |
| [CH2-]S(=O)(=O)C(N)C(=O)NCCc1ccccc1 | C | 1481.2 |

**C#CCC1C=C(O)C1**

| ion formed | atom | deprotonation enthalpy (kJ/mol) |
| --- | --- | --- |
| C#CCC1C=C([O-])C1 | O | 1447.9 |
| [C-]#CCC1C=C(O)C1 | C | 1588.7 |

**CCc1cc(C(F)(F)F)cc(OC(C)=O)n1**

| ion formed | atom | deprotonation enthalpy (kJ/mol) |
| --- | --- | --- |
| [CH2-]C(=O)Oc1cc(C(F)(F)F)cc(CC)n1 | C | 1480.1 |

**CCc1ccc2nc(C(N)=O)[nH]c2c1**

| ion formed | atom | deprotonation enthalpy (kJ/mol) |
| --- | --- | --- |
| CCc1ccc2nc(C(N)=O)[n-]c2c1 | N | 1416.5 |
| CCc1ccc2nc(C([NH-])=O)[nH]c2c1 | N | 1475.5 |

**CC(C)(C)C=C=CO**

| ion formed | atom | deprotonation enthalpy (kJ/mol) |
| --- | --- | --- |
| CC(C)(C)C=C=C[O-] | O | 1477.6 |

**COC(=O)c1nc(C=NO)cs1**

| ion formed | atom | deprotonation enthalpy (kJ/mol) |
| --- | --- | --- |
| COC(=O)c1nc(C=N[O-])cs1 | O | 1448.5 |